Isomers (computed, gas phase, 298.15 K):

C11H18O2 (±0.02 eV):

isomer	ΔH relative to the lowest isomer listed (eV)
C=CC(C=C)OC(=O)CC(C)(C)C	1.535
C=CCC(=O)O[C@H](C=C)C(C)(C)C	1.514
CC(C)(C)[C@H]1C[C@@H]1/C=C\CC(=O)O	1.324
COC(=O)[C@H]1C=CCC[C@@H]1C(C)C	0.809
CC(C)(C)[C@H]1C[C@H](C=O)CCC1=O	0.754
O=C(O)[C@]12CCCCC[C@H]1CCC2	0.000

C13H13ClO3 (±0.012 eV):

isomer	ΔH relative to the lowest isomer listed (eV)
C=CO[C@H](/C=C\c1ccc(Cl)cc1)C(=O)OC	0.024
C=CO[C@H](/C=C/c1ccc(Cl)cc1)C(=O)OC	0.000